Computed forces (±0.009 eV/Å), one bond to hydrogen stretched or pressed. Atoms in the order of the SMILES, hydrogens last

| molecule | bond | relaxed length (Å) | length (Å) | force on H, away from its neighbour (eV/Å) | energy above the relaxed shape (eV) |
| --- | --- | --- | --- | --- | --- |
| C#CC(=O)/C(=C/C=C)P(C)C | C7–H14 | 1.080 | 1.296 | -4.181 | 0.547 |